# Calculated deprotonation enthalpies (isolated molecules, 298.15 K, machine-learned potential, ±0.6 kcal/mol)

## O=[N+]([O-])c1cccc2ccc(O)cc12

| ion formed | atom | deprotonation enthalpy (kcal/mol) |
| --- | --- | --- |
| O=[N+]([O-])c1cccc2ccc([O-])cc12 | O | 333.3 |

## OCc1ccc2cccc(C(F)(F)F)c2c1

| ion formed | atom | deprotonation enthalpy (kcal/mol) |
| --- | --- | --- |
| [O-]Cc1ccc2cccc(C(F)(F)F)c2c1 | O | 363.7 |